Conformers, calculated (gas phase, atoms numbered as in the SMILES, hydrogens last, machine-learned potential, ±0.004 eV)

Nc1ccc([C@H]2CCC=C2C2CCC2)cc1:

{"conformer": "1", "shape": "H17-N1-C2-C3 -28°; C4-C5-C6-C7 -64°; C9-C10-C11-C12 -7°", "energy_above_the_lowest_ev": 0.000}
{"conformer": "2", "shape": "H17-N1-C2-C3 156°; C4-C5-C6-C7 118°; C9-C10-C11-C12 -9°", "energy_above_the_lowest_ev": 0.014}
{"conformer": "3", "shape": "H17-N1-C2-C3 28°; C4-C5-C6-C7 -62°; C9-C10-C11-C12 108°", "energy_above_the_lowest_ev": 0.019}
{"conformer": "4", "shape": "H17-N1-C2-C3 -29°; C4-C5-C6-C7 99°; C9-C10-C11-C12 -121°", "energy_above_the_lowest_ev": 0.031}
{"conformer": "5", "shape": "H17-N1-C2-C3 156°; C4-C5-C6-C7 -70°; C9-C10-C11-C12 -128°", "energy_above_the_lowest_ev": 0.072}

Nc1ccc([C@H]2CCC=C2OC(F)(F)F)cc1:

{"conformer": "1", "shape": "H18-N1-C2-C3 -156°; C4-C5-C6-C7 -66°; C9-C10-O11-C12 8°; C10-O11-C12-F13 178°", "energy_above_the_lowest_ev": 0.000}
{"conformer": "2", "shape": "H18-N1-C2-C3 -156°; C4-C5-C6-C7 -69°; C9-C10-O11-C12 3°; C10-O11-C12-F13 179°", "energy_above_the_lowest_ev": 0.000}
{"conformer": "3", "shape": "H18-N1-C2-C3 26°; C4-C5-C6-C7 103°; C9-C10-O11-C12 -141°; C10-O11-C12-F13 169°", "energy_above_the_lowest_ev": 0.034}
{"conformer": "4", "shape": "H18-N1-C2-C3 155°; C4-C5-C6-C7 109°; C9-C10-O11-C12 -110°; C10-O11-C12-F13 -62°", "energy_above_the_lowest_ev": 0.051}
{"conformer": "5", "shape": "H18-N1-C2-C3 -27°; C4-C5-C6-C7 -65°; C9-C10-O11-C12 -93°; C10-O11-C12-F13 -175°", "energy_above_the_lowest_ev": 0.052}

O=C(O)C1=CCC[C@H]1C(=O)O:

{"conformer": "1", "shape": "O1-C2-O3-H12 2°; O1-C2-C4-C5 -172°; C7-C8-C9-O10 -1°; C8-C9-O11-H19 -5°; hydrogen bond O11-H···O1 1.84 Å", "energy_above_the_lowest_ev": 0.000}
{"conformer": "2", "shape": "O1-C2-O3-H12 1°; O1-C2-C4-C5 -175°; C7-C8-C9-O10 86°; C8-C9-O11-H19 178°", "energy_above_the_lowest_ev": 0.052}
{"conformer": "3", "shape": "O1-C2-O3-H12 -1°; O1-C2-C4-C5 6°; C7-C8-C9-O10 89°; C8-C9-O11-H19 177°", "energy_above_the_lowest_ev": 0.084}
{"conformer": "4", "shape": "O1-C2-O3-H12 0°; O1-C2-C4-C5 -172°; C7-C8-C9-O10 -97°; C8-C9-O11-H19 -178°", "energy_above_the_lowest_ev": 0.089}
{"conformer": "5", "shape": "O1-C2-O3-H12 -1°; O1-C2-C4-C5 2°; C7-C8-C9-O10 2°; C8-C9-O11-H19 -4°", "energy_above_the_lowest_ev": 0.144}

O=C(O)C1=CCC[C@H]1c1ccc(Cl)cc1:

{"conformer": "1", "shape": "O1-C2-O3-H16 0°; O1-C2-C4-C5 174°; C7-C8-C9-C10 41°", "energy_above_the_lowest_ev": 0.000}
{"conformer": "2", "shape": "O1-C2-O3-H16 -173°; O1-C2-C4-C5 0°; C7-C8-C9-C10 -108°", "energy_above_the_lowest_ev": 0.182}
{"conformer": "3", "shape": "O1-C2-O3-H16 -172°; O1-C2-C4-C5 21°; C7-C8-C9-C10 68°", "energy_above_the_lowest_ev": 0.192}
{"conformer": "4", "shape": "O1-C2-O3-H16 175°; O1-C2-C4-C5 164°; C7-C8-C9-C10 -141°", "energy_above_the_lowest_ev": 0.222}
{"conformer": "5", "shape": "O1-C2-O3-H16 174°; O1-C2-C4-C5 164°; C7-C8-C9-C10 -120°", "energy_above_the_lowest_ev": 0.228}

O=C(O)[C@H]1C=CCC1:

{"conformer": "1", "shape": "O1-C2-O3-H9 1°; O1-C2-C4-C5 -105°", "energy_above_the_lowest_ev": 0.000}
{"conformer": "2", "shape": "O1-C2-O3-H9 1°; O1-C2-C4-C5 -110°", "energy_above_the_lowest_ev": 0.011}
{"conformer": "3", "shape": "O1-C2-O3-H9 -1°; O1-C2-C4-C5 -22°", "energy_above_the_lowest_ev": 0.056}
{"conformer": "4", "shape": "O1-C2-O3-H9 -176°; O1-C2-C4-C5 151°", "energy_above_the_lowest_ev": 0.168}
{"conformer": "5", "shape": "O1-C2-O3-H9 -179°; O1-C2-C4-C5 -106°", "energy_above_the_lowest_ev": 0.219}

O=C(O)[C@H]1CCC=C1CO:

{"conformer": "1", "shape": "O1-C2-O3-H11 -1°; O1-C2-C4-C5 -17°; C7-C8-C9-O10 -123°; C8-C9-O10-H20 -74°", "energy_above_the_lowest_ev": 0.000}
{"conformer": "2", "shape": "O1-C2-O3-H11 -1°; O1-C2-C4-C5 -11°; C7-C8-C9-O10 -143°; C8-C9-O10-H20 -77°", "energy_above_the_lowest_ev": 0.011}
{"conformer": "3", "shape": "O1-C2-O3-H11 -175°; O1-C2-C4-C5 -5°; C7-C8-C9-O10 -131°; C8-C9-O10-H20 64°; hydrogen bond O3-H···O10 1.88 Å", "energy_above_the_lowest_ev": 0.041}
{"conformer": "4", "shape": "O1-C2-O3-H11 -1°; O1-C2-C4-C5 -17°; C7-C8-C9-O10 4°; C8-C9-O10-H20 62°", "energy_above_the_lowest_ev": 0.045}
{"conformer": "5", "shape": "O1-C2-O3-H11 -1°; O1-C2-C4-C5 -13°; C7-C8-C9-O10 -4°; C8-C9-O10-H20 176°", "energy_above_the_lowest_ev": 0.064}